Deprotonation enthalpies (calculated, gas phase, 298.15 K, ±1.9 kJ/mol):

CC(=O)OCC=O

ion formed: atom | deprotonation enthalpy (kJ/mol)
- CC(=O)O[CH-]C=O: C | 1481
- [CH2-]C(=O)OCC=O: C | 1514

CC(=O)N=C[N+](=O)[O-]

- [CH2-]C(=O)N=C[N+](=O)[O-]: C | 1443

O=C(CO)C(O)CCl

- O=C([CH-]O)C(O)CCl: C | 1442
- O=C(CO)C([O-])CCl: O | 1448
- O=C(C[O-])C(O)CCl: O | 1484

OCc1ccnc(O)c1

- [O-]c1cc(CO)ccn1: O | 1442
- [O-]Cc1ccnc(O)c1: O | 1521

CS(=O)(=O)CN=CCN

- CS(=O)(=O)[CH-]N=CCN: C | 1486
- [CH2-]S(=O)(=O)CN=CCN: C | 1520
- CS(=O)(=O)CN=CC[NH-]: N | 1572